Enthalpies of homolysis, calculated (gas phase, 298.15 K, ±1.9 kJ/mol)

C#Cc1cncc(C#C)c1:

bond: radicals formed | enthalpy of homolysis (kJ/mol)
C-C: [C]#C + C#Cc1c[c]cnc1 | 584
C-H: [C]#Cc1cncc(C#C)c1 + hydrogen atom ([H]) | 552
C-H: C#Cc1[c]ncc(C#C)c1 + hydrogen atom ([H]) | 455
C-H: C#Cc1[c]c(C#C)cnc1 + hydrogen atom ([H]) | 480

C=CCC(C)C:

C-C: vinyl radical ([CH]=C) + [CH2]C(C)C | 421
C-C: allyl radical ([CH2]C=C) + isopropyl radical (C[CH]C) | 307
C-C: C=CC[CH]C + methyl radical ([CH3]) | 372
C-H: [CH]=CCC(C)C + hydrogen atom ([H]) | 465
C-H: C=[C]CC(C)C + hydrogen atom ([H]) | 450
C-H: C=C[CH]C(C)C + hydrogen atom ([H]) | 359
C-H: C=CC[C](C)C + hydrogen atom ([H]) | 407
C-H: [CH2]C(C)CC=C + hydrogen atom ([H]) | 426

COC1CCCC1C:

C-O: methyl radical ([CH3]) + CC1CCCC1[O] | 345
C-O: methoxy radical (C[O]) + CC1[CH]CCC1 | 352
C-C: COC1[CH]CCC1 + methyl radical ([CH3]) | 366
C-H: [CH2]OC1CCCC1C + hydrogen atom ([H]) | 399
C-H: CO[C]1CCCC1C + hydrogen atom ([H]) | 393
C-H: COC1[CH]CCC1C + hydrogen atom ([H]) | 407
C-H: COC1C[CH]CC1C + hydrogen atom ([H]) | 402
C-H: COC1CC[CH]C1C + hydrogen atom ([H]) | 405
C-H: COC1CCC[C]1C + hydrogen atom ([H]) | 398
C-H: [CH2]C1CCCC1OC + hydrogen atom ([H]) | 425